Distorted molecules: computed positions (Å), displacements from the relaxed shape (Å), forces (eV/Å, ±0.009) and work on the way back, half of force times distance (eV); atoms in the order of the SMILES, hydrogens last

COC[C@H](C)CC=O

Positions:
C1 1.464 1.972 1.267
O2 0.475 1.246 0.587
C3 0.966 0.060 -0.065
C4 -0.167 -0.571 -0.779
C5 -0.762 0.283 -1.946
C6 -1.323 -0.944 0.179
C7 -0.987 -2.048 1.125
O8 -0.003 -2.629 1.170
H9 2.264 2.284 0.545
H10 1.908 1.311 2.054
H11 1.061 2.863 1.750
H12 1.729 0.366 -0.758
H13 1.363 -0.535 0.671
H14 0.222 -1.509 -1.211
H15 -1.152 1.178 -1.587
H16 0.070 0.537 -2.628
H17 -1.492 -0.229 -2.522
H18 -2.229 -1.313 -0.376
H19 -1.641 -0.076 0.680
H20 -1.788 -2.218 1.895

Displacements:
C1 0.000 0.021 0.010
O2 0.026 -0.026 0.029
C3 0.021 -0.043 0.001
C4 0.024 0.015 0.022
C5 -0.050 0.002 -0.005
C6 0.000 0.006 0.028
C7 0.013 -0.023 -0.021
O8 -0.031 0.031 0.000
H9 0.001 0.014 -0.035
H10 0.008 -0.006 0.019
H11 0.046 0.036 0.033
H12 -0.007 -0.006 0.020
H13 -0.016 0.030 -0.014
H14 -0.001 0.002 -0.001
H15 -0.018 -0.030 -0.032
H16 -0.022 -0.001 0.003
H17 -0.006 0.012 -0.019
H18 -0.030 -0.013 0.030
H19 0.017 -0.008 -0.024
H20 0.005 0.013 0.006

Forces:
C1 1.210 -0.792 -0.129
O2 -0.662 0.260 -0.201
C3 -0.966 2.830 -0.457
C4 -1.867 -1.025 -1.150
C5 2.743 -1.038 0.117
C6 0.247 -1.213 -1.868
C7 -5.304 3.405 1.000
O8 5.278 -3.283 -0.032
H9 -0.421 -0.174 0.658
H10 -0.025 0.611 -0.457
H11 -0.291 -0.221 -0.224
H12 0.590 0.009 -0.479
H13 1.058 -1.770 1.568
H14 -0.119 0.285 0.123
H15 -0.767 1.554 0.692
H16 -0.381 -0.012 0.170
H17 -0.663 -0.642 -0.269
H18 0.749 0.340 0.206
H19 -0.449 1.041 1.002
H20 0.039 -0.164 -0.272

Work:
C1 0.009
O2 0.015
C3 0.071
C4 0.043
C5 0.070
C6 0.030
C7 0.084
O8 0.133
H9 0.013
H10 0.006
H11 0.014
H12 0.007
H13 0.046
H14 0.000
H15 0.027
H16 -0.004
H17 -0.001
H18 0.010
H19 0.020
H20 0.002

Sum of the work: 0.595 eV. Energy above the relaxed shape: 0.575 eV

O/C(=C\c1ccncc1)C[SiH3]

Positions:
O1 -1.736 0.333 0.400
C2 -1.214 -0.604 -0.153
C3 0.457 -0.974 0.002
C4 1.229 0.266 0.537
C5 1.033 1.650 0.510
C6 1.798 2.378 1.124
N7 2.916 2.085 2.045
C8 3.222 0.802 2.062
C9 2.167 -0.215 1.332
C10 -2.008 -1.383 -0.725
Si11 -2.695 -0.875 -2.437
H12 -1.096 0.970 0.809
H13 0.813 -1.541 -0.709
H14 0.029 2.150 -0.016
H15 1.676 3.407 1.198
H16 4.121 0.169 2.353
H17 2.772 -1.319 1.359
H18 -1.284 -2.509 -1.152
H19 -2.664 -1.854 -0.277
H20 -1.808 -0.434 -3.357
H21 -3.388 -1.978 -3.076
H22 -3.708 0.221 -2.082

Displacements:
O1 0.057 -0.008 0.007
C2 -0.150 0.062 0.008
C3 0.183 -0.200 0.078
C4 0.061 0.090 -0.052
C5 0.052 0.087 -0.052
C6 -0.077 -0.010 -0.110
N7 -0.020 0.137 0.134
C8 0.094 0.178 0.148
C9 -0.126 0.067 0.050
C10 -0.068 0.243 0.160
Si11 0.072 -0.022 -0.045
H12 0.120 0.087 -0.133
H13 0.092 0.129 -0.226
H14 -0.154 0.142 0.001
H15 -0.059 -0.054 -0.016
H16 0.123 -0.105 -0.102
H17 0.265 0.023 0.027
H18 0.071 -0.024 0.059
H19 0.058 0.129 -0.065
H20 -0.075 -0.169 -0.092
H21 0.094 -0.066 0.056
H22 0.018 0.030 -0.087

Forces:
O1 -2.387 7.584 4.825
C2 16.381 -0.202 2.112
C3 -8.008 7.458 3.002
C4 -2.000 -4.849 -0.923
C5 -8.609 -3.781 -5.802
C6 7.357 5.670 7.412
N7 -0.003 -1.484 -1.730
C8 -3.463 -2.616 -2.827
C9 8.369 -0.396 3.154
C10 1.247 -8.150 -12.653
Si11 -2.760 0.227 2.600
H12 -0.669 -0.840 -0.386
H13 1.804 -2.982 -3.544
H14 3.023 -1.278 0.926
H15 -0.458 1.718 -0.250
H16 -0.880 1.930 0.598
H17 -2.780 2.735 -0.252
H18 -1.891 3.170 1.089
H19 -6.765 -3.949 4.703
H20 2.216 1.059 -1.648
H21 -0.276 -0.474 0.070
H22 0.553 -0.549 -0.476

Work:
O1 0.081
C2 1.226
C3 1.361
C4 0.255
C5 0.237
C6 0.719
N7 0.218
C8 0.605
C9 0.462
C10 2.045
Si11 0.160
H12 0.051
H13 -0.291
H14 0.323
H15 0.031
H16 0.186
H17 0.340
H18 0.073
H19 0.604
H20 0.097
H21 -0.005
H22 -0.017

Sum of the work: 8.762 eV. Energy above the relaxed shape: 9.713 eV

C/C(=C\c1ccc(N)cc1)c1ccc(F)cc1

Positions:
C1 1.502 -1.328 -0.156
C2 0.696 -0.189 -0.721
C3 -0.325 0.399 -0.069
C4 -0.870 0.074 1.255
C5 -1.346 1.114 2.063
C6 -1.880 0.875 3.319
C7 -1.981 -0.429 3.808
N8 -2.464 -0.672 5.094
C9 -1.540 -1.478 3.000
C10 -0.997 -1.228 1.747
C11 1.084 0.289 -2.069
C12 1.595 -0.607 -3.013
C13 1.901 -0.124 -4.223
C14 1.781 1.138 -4.623
F15 2.116 1.550 -5.858
C16 1.303 2.065 -3.714
C17 0.960 1.632 -2.441
H18 1.441 -1.349 0.929
H19 1.155 -2.296 -0.527
H20 2.547 -1.226 -0.445
H21 -0.814 1.232 -0.562
H22 -1.283 2.132 1.701
H23 -2.223 1.702 3.927
H24 -2.840 -1.596 5.227
H25 -3.097 0.032 5.439
H26 -1.630 -2.497 3.353
H27 -0.698 -2.065 1.133
H28 1.712 -1.651 -2.754
H29 2.322 -0.887 -5.030
H30 1.217 3.102 -4.002
H31 0.615 2.356 -1.717

Displacements:
C1 0.000 0.000 0.000
C2 0.000 0.000 0.000
C3 0.000 0.000 0.000
C4 0.000 0.000 0.000
C5 0.000 0.000 0.000
C6 0.000 0.000 0.000
C7 0.000 0.000 0.000
N8 0.000 0.000 0.000
C9 0.000 0.000 0.000
C10 0.000 0.000 0.000
C11 0.000 0.000 0.000
C12 0.000 0.000 0.000
C13 -0.039 0.070 0.072
C14 0.000 0.000 0.000
F15 0.000 0.000 0.000
C16 0.000 0.000 0.000
C17 0.000 0.000 0.000
H18 0.000 0.000 0.000
H19 0.000 0.000 0.000
H20 0.000 0.000 0.000
H21 0.000 0.000 0.000
H22 0.000 0.000 0.000
H23 0.000 0.000 0.000
H24 0.000 0.000 0.000
H25 0.000 0.000 0.000
H26 0.000 0.000 0.000
H27 0.000 0.000 0.000
H28 0.000 0.000 0.000
H29 0.000 0.000 0.000
H30 0.000 0.000 0.000
H31 0.000 0.000 0.000

Forces:
C1 0.004 0.010 -0.032
C2 -0.003 0.036 0.020
C3 -0.010 0.011 0.019
C4 -0.019 0.040 0.003
C5 0.014 -0.049 0.009
C6 -0.002 0.022 -0.015
C7 0.012 -0.011 -0.012
N8 -0.031 -0.001 0.019
C9 -0.006 0.022 0.009
C10 0.009 -0.019 -0.011
C11 -0.134 -0.083 0.415
C12 -0.808 0.049 2.400
C13 2.459 -4.508 -4.694
C14 -0.579 2.625 0.185
F15 0.025 -0.346 0.131
C16 -0.074 0.411 -0.030
C17 -0.001 0.016 0.009
H18 0.000 -0.002 0.002
H19 0.004 0.004 0.010
H20 -0.008 -0.003 0.007
H21 0.002 -0.005 0.004
H22 -0.006 0.013 -0.006
H23 0.001 -0.002 0.001
H24 0.005 0.012 -0.002
H25 0.021 -0.014 -0.008
H26 0.000 -0.015 0.004
H27 -0.003 0.005 0.005
H28 0.052 0.069 -0.193
H29 -0.899 1.673 1.706
H30 -0.021 0.043 0.046
H31 -0.001 -0.002 -0.003

Work:
C1 0.000
C2 0.000
C3 0.000
C4 0.000
C5 0.000
C6 0.000
C7 0.000
N8 0.000
C9 0.000
C10 0.000
C11 0.000
C12 0.000
C13 0.375
C14 0.000
F15 0.000
C16 0.000
C17 0.000
H18 0.000
H19 0.000
H20 0.000
H21 0.000
H22 0.000
H23 0.000
H24 0.000
H25 0.000
H26 0.000
H27 0.000
H28 0.000
H29 0.000
H30 0.000
H31 0.000

Sum of the work: 0.375 eV. Energy above the relaxed shape: 0.392 eV

CP(C)/C=C(\O)CC=O

Positions:
C1 1.213 -1.907 1.702
P2 1.440 -0.422 0.578
C3 2.204 -1.045 -0.946
C4 -0.168 -0.253 0.199
C5 -0.736 1.004 0.267
O6 -0.336 2.089 0.742
C7 -2.191 1.264 -0.027
C8 -2.181 2.299 -1.269
O9 -3.029 1.978 -2.304
H10 0.824 -1.684 2.457
H11 2.479 -2.422 1.958
H12 0.765 -2.677 1.121
H13 2.259 -0.426 -1.738
H14 1.521 -2.028 -1.354
H15 3.156 -1.576 -0.650
H16 -0.673 -1.061 -0.407
H17 0.667 1.836 1.108
H18 -2.791 1.666 0.593
H19 -2.749 0.303 -0.408
H20 -1.557 2.953 -1.334

Displacements:
C1 -0.106 0.065 0.072
P2 -0.043 0.035 -0.031
C3 -0.001 0.142 -0.035
C4 0.057 -0.037 0.112
C5 0.093 0.030 0.028
O6 -0.103 0.017 -0.027
C7 0.040 -0.013 0.153
C8 0.080 0.079 0.093
O9 -0.032 -0.095 0.002
H10 0.052 0.054 -0.085
H11 0.169 -0.093 0.051
H12 -0.030 0.084 0.030
H13 0.000 0.002 -0.051
H14 -0.089 -0.002 -0.082
H15 -0.060 -0.042 0.049
H16 0.126 -0.039 -0.051
H17 -0.011 0.003 0.111
H18 -0.052 -0.113 -0.056
H19 0.026 -0.069 0.029
H20 0.003 -0.116 -0.022

Forces:
C1 11.038 -3.977 -11.542
P2 3.063 -0.045 1.955
C3 -1.258 -6.601 2.189
C4 -3.610 1.298 -2.288
C5 -4.466 -4.728 -0.734
O6 6.875 2.598 3.459
C7 2.535 -3.818 -8.625
C8 -12.054 -12.130 -3.447
O9 4.678 2.401 5.370
H10 -5.878 3.272 11.425
H11 -3.851 1.614 -0.552
H12 -0.641 -0.689 -0.181
H13 0.469 2.360 -2.290
H14 1.555 2.529 1.007
H15 -0.653 0.975 -0.615
H16 0.076 1.072 0.941
H17 -2.704 1.200 -1.135
H18 -3.390 2.854 5.461
H19 1.204 1.884 0.467
H20 7.012 7.930 -0.863

Work:
C1 1.130
P2 0.097
C3 0.506
C4 0.255
C5 0.289
O6 0.379
C7 0.584
C8 1.122
O9 0.184
H10 0.550
H11 0.415
H12 0.022
H13 -0.061
H14 0.113
H15 0.016
H16 0.040
H17 0.046
H18 0.226
H19 0.043
H20 0.440

Sum of the work: 6.395 eV. Energy above the relaxed shape: 6.362 eV

C=C[C@H](OC/C=C/C(N)=O)[S@@](C)=O

Positions:
C1 -3.053 -0.148 -1.585
C2 -2.292 0.822 -1.114
C3 -1.022 0.515 -0.332
O4 -0.651 -0.809 -0.368
C5 0.227 -1.108 -1.418
C6 1.652 -0.740 -1.198
C7 2.076 -0.237 0.023
C8 3.466 0.184 0.217
N9 3.716 0.816 1.415
O10 4.405 0.008 -0.557
S11 -1.235 1.118 1.434
C12 -2.147 -0.303 1.951
O13 0.036 1.083 2.063
H14 -3.986 0.089 -2.128
H15 -2.790 -1.193 -1.509
H16 -2.548 1.859 -1.154
H17 -0.209 1.201 -0.720
H18 0.185 -2.219 -1.541
H19 -0.070 -0.659 -2.369
H20 2.377 -0.865 -1.961
H21 1.410 -0.123 0.797
H22 4.570 1.224 1.558
H23 2.878 1.078 2.022
H24 -1.526 -1.171 1.888
H25 -3.056 -0.371 1.391
H26 -2.369 -0.134 3.037

Displacements:
C1 0.001 -0.008 0.018
C2 -0.003 0.008 -0.037
C3 -0.001 -0.024 -0.003
O4 -0.012 -0.003 -0.025
C5 -0.019 0.017 -0.004
C6 -0.012 -0.013 -0.046
C7 -0.006 0.014 0.005
C8 -0.020 -0.006 -0.001
N9 0.043 -0.007 0.008
O10 0.023 0.002 0.030
S11 0.000 -0.007 0.022
C12 0.011 -0.006 -0.038
O13 -0.052 0.015 -0.023
H14 -0.026 -0.018 0.008
H15 -0.009 -0.011 0.004
H16 0.016 0.001 0.015
H17 0.002 0.017 -0.032
H18 0.011 -0.012 -0.001
H19 0.042 0.008 -0.028
H20 0.006 -0.034 0.007
H21 0.015 0.002 -0.046
H22 0.003 -0.016 -0.030
H23 -0.006 0.005 0.045
H24 0.006 0.005 0.009
H25 0.020 0.018 -0.021
H26 0.015 -0.029 0.003

Forces:
C1 -1.398 -0.042 -1.050
C2 1.067 -0.503 1.208
C3 -0.015 1.875 -0.644
O4 0.112 -0.258 0.296
C5 0.695 -1.411 -0.859
C6 0.410 1.258 3.662
C7 0.451 -1.274 -4.016
C8 1.902 0.464 0.466
N9 -5.020 -0.872 0.631
O10 -0.893 -0.157 -0.121
S11 -3.160 0.296 -2.523
C12 -0.129 0.351 1.975
O13 3.492 -0.143 1.843
H14 0.662 -0.181 0.400
H15 0.121 0.033 0.119
H16 -0.235 0.421 -0.231
H17 -0.565 -0.695 0.490
H18 -0.135 0.776 -0.028
H19 -0.452 0.003 0.010
H20 0.422 -0.108 -0.785
H21 -1.381 0.315 1.653
H22 2.214 1.056 0.351
H23 1.993 -0.441 -1.231
H24 0.296 -0.542 -0.313
H25 -0.491 -0.153 -0.340
H26 0.037 -0.067 -0.962

Work:
C1 0.010
C2 0.026
C3 0.022
O4 0.004
C5 0.017
C6 0.095
C7 0.020
C8 0.021
N9 0.102
O10 0.012
S11 0.029
C12 0.039
O13 0.113
H14 0.005
H15 0.000
H16 0.003
H17 0.014
H18 0.005
H19 0.010
H20 0.000
H21 0.048
H22 0.010
H23 0.035
H24 0.002
H25 0.003
H26 0.000

Sum of the work: 0.646 eV. Energy above the relaxed shape: 0.650 eV